## Computed bond lengths and angles of C=C[C@H]1[C@@H](Cl)CNC[C@H]1C(=O)n1ccnc1 (gas phase, atoms numbered as in the SMILES, hydrogens last)

bond	length (Å)
C1=C2	1.332
C2-C3	1.501
C3-C4	1.532
C4-Cl5	1.785
C4-C6	1.518
C6-N7	1.456
N7-C8	1.457
C8-C9	1.524
C9-C10	1.509
C10=O11	1.205
C10-N12	1.408
N12:C13	1.387
C13:C14	1.358
C14:N15	1.388
N15:C16	1.300
C9-C3	1.555
C16:N12	1.380
C1-H17	1.080
C1-H18	1.083
C2-H19	1.083
C3-H20	1.091
C4-H21	1.088
C6-H22	1.098
C6-H23	1.088
N7-H24	1.010
C8-H25	1.096
C8-H26	1.088
C9-H27	1.093
C13-H28	1.073
C14-H29	1.075
C16-H30	1.075

angle	value (degrees)
C1-C2-C3	122.6
C2-C3-C4	114.1
C2-C3-C9	111.7
C4-C3-C9	106.9
C3-C4-Cl5	110.6
C3-C4-C6	112.7
Cl5-C4-C6	109.8
C4-C6-N7	107.5
C6-N7-C8	111.6
N7-C8-C9	108.1
C8-C9-C10	110.5
C8-C9-C3	111.2
C10-C9-C3	110.2
C9-C10-O11	123.9